# Reaction energies, computed (gas phase, 298.15 K, from a machine-learned potential, ±0.7 kcal/mol)

| reaction | type | ΔH (kcal/mol) | ΔG (kcal/mol) |
| --- | --- | --- | --- |
| CC(=O)OC1CC(C=O)CO1 + CO ⇌ COC(O)C1COC(OC(C)=O)C1 | addition of methanol to the carbonyl group | -11.4 | 1.3 |
| CC(=O)OC1CC(C=O)CO1 + O ⇌ CC(=O)O + O=CC1COC(O)C1 | hydrolysis of the C(=O)-O bond | 0.5 | -1.2 |
| CC(=O)OC1CC(C=O)CO1 + O ⇌ CC(=O)OC1CC(C(O)O)CO1 | hydration of the carbonyl group | -8.6 | 3.2 |
| CC(=O)OC1CC(C=O)CO1 + ClCl ⇌ CC(=O)OC1CC(C=O)C(Cl)O1 + Cl | chlorination of a saturated carbon | -31.3 | -30.7 |